Bonds broken and formed, computed (isolated molecules, 298.15 K, bond dissociation enthalpies in kJ/mol, ±2 kJ/mol)

C=CC(C=O)OC#N + C -> C=CC(C)C=O + N#CO: ΔH -33 kJ/mol
  broken: C-O in C=CC(C=O)OC#N 179, C-H in C 438
  formed: C-C in C=CC(C)C=O 291, O-H in N#CO 359

C=CC(CC(C)=O)OC#N + [H][H] -> C#N + C=CC(O)CC(C)=O: ΔH -86 kJ/mol
  broken: C-O in C=CC(CC(C)=O)OC#N 461, H-H in [H][H] 435
  formed: C-H in C#N 528, O-H in C=CC(O)CC(C)=O 454

C=CC(CN)OC#N + Br -> NBr + C=CC(C)OC#N: ΔH 78 kJ/mol
  broken: N-C in C=CC(CN)OC#N 365, Br-H in Br 365
  formed: N-Br in NBr 218, C-H in C=CC(C)OC#N 434

C=CC(Cc1ccccc1)OC#N + [H][H] -> Cc1ccccc1 + C=CCOC#N: ΔH -22 kJ/mol
  broken: C-C in C=CC(Cc1ccccc1)OC#N 277, H-H in [H][H] 435
  formed: C-H in Cc1ccccc1 375, C-H in C=CCOC#N 359